Computed tautomeric equilibria (isolated molecules, 298.15 K, machine-learned potential, ±3 kJ/mol):

tautomer A: tautomer B, ΔH (A to B) (kJ/mol), ΔG (A to B) (kJ/mol), B at equilibrium (%)
CC(=O)OC1CN(C(C)(C)C)CCO1: C=C(O)OC1CN(C(C)(C)C)CCO1, 105.4, 108.2, <1